Computed enthalpies of homolysis (isolated molecules, 298.15 K, some bonds left out, from a machine-learned potential, ±0.02 eV)

**C=CN(C)C**

| bond | radicals formed | enthalpy of homolysis (eV) |
| --- | --- | --- |
| C-N | vinyl radical ([CH]=C) + C[N]C | 4.150 |
| C-N | C=C[N]C + methyl radical ([CH3]) | 2.991 |
| C-H | [CH]=CN(C)C + hydrogen atom ([H]) | 4.882 |
| C-H | C=[C]N(C)C + hydrogen atom ([H]) | 4.648 |
| C-H | [CH2]N(C)C=C + hydrogen atom ([H]) | 3.936 |

**O=C(O)c1ccc(C2CC2)cn1**

| bond | radicals formed | enthalpy of homolysis (eV) |
| --- | --- | --- |
| C-O | O=[C]c1ccc(C2CC2)cn1 + hydroxyl radical ([OH]) | 4.892 |
| C-C | O=[C]O + [c]1ccc(C2CC2)cn1 | 4.499 |
| C-C | O=C(O)c1cc[c]cn1 + [CH]1CC1 | 4.985 |
| O-H | [O]C(=O)c1ccc(C2CC2)cn1 + hydrogen atom ([H]) | 4.885 |
| C-H | O=C(O)c1[c]cc(C2CC2)cn1 + hydrogen atom ([H]) | 5.010 |
| C-H | O=C(O)c1c[c]c(C2CC2)cn1 + hydrogen atom ([H]) | 4.862 |
| C-H | O=C(O)c1ccc([C]2CC2)cn1 + hydrogen atom ([H]) | 4.229 |
| C-H | O=C(O)c1ccc(C2[CH]C2)cn1 + hydrogen atom ([H]) | 4.712 |
| C-H | O=C(O)c1ccc(C2CC2)[c]n1 + hydrogen atom ([H]) | 4.686 |

**C#CCP(COC)N(c1nnn(C(=O)O)n1)c1nnno1**

| bond | radicals formed | enthalpy of homolysis (eV) |
| --- | --- | --- |
| C-C | [C]#C + [CH2]P(COC)N(c1nnn(C(=O)O)n1)c1nnno1 | 5.300 |
| C-P | C#C[CH2] + COC[P]N(c1nnn(C(=O)O)n1)c1nnno1 | 2.753 |
| C-P | C#CC[P]N(c1nnn(C(=O)O)n1)c1nnno1 + [CH2]OC | 2.937 |
| C-O | C#CCP([CH2])N(c1nnn(C(=O)O)n1)c1nnno1 + methoxy radical (C[O]) | 3.420 |
| C-O | C#CCP(C[O])N(c1nnn(C(=O)O)n1)c1nnno1 + methyl radical ([CH3]) | 3.524 |
| N-P | C#CC[P]COC + O=C(O)n1nnc([N]c2nnno2)n1 | 3.178 |
| C-N | C#CCP(COC)[N]c1nnno1 + O=C(O)n1n[c]nn1 | 4.020 |
| C-N | C#CCP(COC)N(C1=N[N]N=N1)c1nnno1 + O=[C]O | 3.700 |
| C-O | C#CCP(COC)N(c1nnn([C]=O)n1)c1nnno1 + hydroxyl radical ([OH]) | 4.830 |
| C-H | [C]#CCP(COC)N(c1nnn(C(=O)O)n1)c1nnno1 + hydrogen atom ([H]) | 5.792 |
| C-H | C#C[CH]P(COC)N(c1nnn(C(=O)O)n1)c1nnno1 + hydrogen atom ([H]) | 3.825 |
| C-H | C#CCP([CH]OC)N(c1nnn(C(=O)O)n1)c1nnno1 + hydrogen atom ([H]) | 3.889 |
| C-H | C#CCP(CO[CH2])N(c1nnn(C(=O)O)n1)c1nnno1 + hydrogen atom ([H]) | 4.228 |
| O-H | C#CCP(COC)N(c1nnn(C([O])=O)n1)c1nnno1 + hydrogen atom ([H]) | 4.898 |

**C=CCCC(Cl)C=C**

| bond | radicals formed | enthalpy of homolysis (eV) |
| --- | --- | --- |
| C-C | vinyl radical ([CH]=C) + [CH2]CC(Cl)C=C | 4.383 |
| C-C | allyl radical ([CH2]C=C) + [CH2]C(Cl)C=C | 3.272 |
| C-C | [CH2]CC=C + C=C[CH]Cl | 3.273 |
| C-Cl | C=C[CH]CCC=C + chlorine atom ([Cl]) | 3.114 |
| C-C | C=CCC[CH]Cl + vinyl radical ([CH]=C) | 4.290 |
| C-H | [CH]=CCCC(Cl)C=C + hydrogen atom ([H]) | 4.837 |
| C-H | C=[C]CCC(Cl)C=C + hydrogen atom ([H]) | 4.684 |
| C-H | C=C[CH]CC(Cl)C=C + hydrogen atom ([H]) | 3.725 |
| C-H | C=CC[CH]C(Cl)C=C + hydrogen atom ([H]) | 4.293 |
| C-H | C=CCC[C](Cl)C=C + hydrogen atom ([H]) | 3.616 |
| C-H | C=[C]C(Cl)CCC=C + hydrogen atom ([H]) | 4.682 |
| C-H | [CH]=CC(Cl)CCC=C + hydrogen atom ([H]) | 4.839 |

**ClCCc1cccc(Cl)c1**

| bond | radicals formed | enthalpy of homolysis (eV) |
| --- | --- | --- |
| C-Cl | chlorine atom ([Cl]) + [CH2]Cc1cccc(Cl)c1 | 3.693 |
| C-C | [CH2]Cl + [CH2]c1cccc(Cl)c1 | 3.323 |
| C-C | [CH2]CCl + Clc1c[c]ccc1 | 4.454 |
| C-Cl | ClCCc1c[c]ccc1 + chlorine atom ([Cl]) | 4.199 |
| C-H | Cl[CH]Cc1cccc(Cl)c1 + hydrogen atom ([H]) | 4.254 |
| C-H | ClC[CH]c1cccc(Cl)c1 + hydrogen atom ([H]) | 3.839 |
| C-H | ClCCc1[c]ccc(Cl)c1 + hydrogen atom ([H]) | 4.920 |
| C-H | ClCCc1c[c]cc(Cl)c1 + hydrogen atom ([H]) | 4.898 |
| C-H | ClCCc1cc[c]c(Cl)c1 + hydrogen atom ([H]) | 4.979 |
| C-H | ClCCc1[c]c(Cl)ccc1 + hydrogen atom ([H]) | 4.963 |

**COC(=O)c1ccnc(Br)n1**

| bond | radicals formed | enthalpy of homolysis (eV) |
| --- | --- | --- |
| C-O | methyl radical ([CH3]) + [O]C(=O)c1ccnc(Br)n1 | 3.888 |
| C-O | methoxy radical (C[O]) + O=[C]c1ccnc(Br)n1 | 4.427 |
| C-C | CO[C]=O + Brc1n[c]ccn1 | 4.293 |
| C-Br | COC(=O)c1ccn[c]n1 + bromine atom ([Br]) | 3.367 |
| C-H | [CH2]OC(=O)c1ccnc(Br)n1 + hydrogen atom ([H]) | 4.316 |
| C-H | COC(=O)c1[c]cnc(Br)n1 + hydrogen atom ([H]) | 5.076 |
| C-H | COC(=O)c1c[c]nc(Br)n1 + hydrogen atom ([H]) | 4.687 |

**O=C=NCC1CC1**

| bond | radicals formed | enthalpy of homolysis (eV) |
| --- | --- | --- |
| C-N | [N]=C=O + [CH2]C1CC1 | 3.888 |
| C-C | [CH2]N=C=O + [CH]1CC1 | 4.055 |
| C-H | O=C=N[CH]C1CC1 + hydrogen atom ([H]) | 3.953 |
| C-H | O=C=NC[C]1CC1 + hydrogen atom ([H]) | 4.662 |
| C-H | O=C=NCC1[CH]C1 + hydrogen atom ([H]) | 4.734 |

**N#Cc1ccc(CC(=O)NO)cc1**

| bond | radicals formed | enthalpy of homolysis (eV) |
| --- | --- | --- |
| C-C | [C]#N + O=C(Cc1cc[c]cc1)NO | 5.749 |
| C-C | N#Cc1cc[c]cc1 + [CH2]C(=O)NO | 4.265 |
| C-N | N#Cc1ccc(C[C]=O)cc1 + [NH]O | 3.392 |
| N-O | N#Cc1ccc(CC([NH])=O)cc1 + hydroxyl radical ([OH]) | 3.042 |
| C-H | N#Cc1[c]cc(CC(=O)NO)cc1 + hydrogen atom ([H]) | 4.969 |
| C-H | N#Cc1c[c]c(CC(=O)NO)cc1 + hydrogen atom ([H]) | 4.907 |
| C-H | N#Cc1ccc([CH]C(=O)NO)cc1 + hydrogen atom ([H]) | 3.648 |
| N-H | N#Cc1ccc(CC(=O)[N]O)cc1 + hydrogen atom ([H]) | 3.693 |
| O-H | N#Cc1ccc(CC(=O)N[O])cc1 + hydrogen atom ([H]) | 3.374 |